Computed tautomeric equilibria (gas phase, 298.15 K, ±0.6 kcal/mol)

tautomer A: tautomer B | ΔH (A to B) (kcal/mol) | ΔG (A to B) (kcal/mol) | B at equilibrium (%)
- COC(=O)CS(=O)(=O)NCC1CC1: COC(O)=CS(=O)(=O)NCC1CC1 | 17.0 | 17.3 | <1